Computed conformers of C=C(c1cccnc1NC(C)=O)N(C)C (gas phase, atoms numbered as in the SMILES, hydrogens last, ±0.004 eV)

conformer	shape	relative energy (eV)
1	C1-C2-C3-C4 50°; N7-C8-N9-C10 -6°; C8-N9-C10-C11 -5°; C1-C2-N13-C14 -134°	0.000
2	C1-C2-C3-C4 116°; N7-C8-N9-C10 5°; C8-N9-C10-C11 0°; C1-C2-N13-C14 1°	0.089
3	C1-C2-C3-C4 122°; N7-C8-N9-C10 133°; C8-N9-C10-C11 -172°; C1-C2-N13-C14 3°	0.103
4	C1-C2-C3-C4 122°; N7-C8-N9-C10 131°; C8-N9-C10-C11 -170°; C1-C2-N13-C14 3°	0.106